Hydration of the carbonyl group with O by substituent (computed, gas phase, 298.15 K, machine-learned potential, ±0.03 eV):

substituent: molecule; product; reaction enthalpy (eV)
dimethoxyphosphoryloxy: COP(=O)(OC)OCC(=O)CBr; COP(=O)(OC)OCC(O)(O)CBr; -0.511
nitro: O=C(CBr)C[N+](=O)[O-]; O=[N+]([O-])CC(O)(O)CBr; -0.492
amino: NCC(=O)CBr; NCC(O)(O)CBr; -0.471
acetamido: CC(=O)NCC(=O)CBr; CC(=O)NCC(O)(O)CBr; -0.464
carbamoyl: NC(=O)CC(=O)CBr; NC(=O)CC(O)(O)CBr; -0.451
carboxy: O=C(O)CC(=O)CBr; O=C(O)CC(O)(O)CBr; -0.445
methylsulfonyl: CS(=O)(=O)CC(=O)CBr; CS(=O)(=O)CC(O)(O)CBr; -0.444
mercapto: O=C(CS)CBr; OC(O)(CS)CBr; -0.442
methoxycarbonyl: COC(=O)CC(=O)CBr; COC(=O)CC(O)(O)CBr; -0.438
aminomethyl: NCCC(=O)CBr; NCCC(O)(O)CBr; -0.434
dimethylamino: CN(C)CC(=O)CBr; CN(C)CC(O)(O)CBr; -0.422
cyano: N#CCC(=O)CBr; N#CCC(O)(O)CBr; -0.420
chloro: O=C(CCl)CBr; OC(O)(CCl)CBr; -0.418
acetoxy: CC(=O)OCC(=O)CBr; CC(=O)OCC(O)(O)CBr; -0.412
vinyl: C=CCC(=O)CBr; C=CCC(O)(O)CBr; -0.409
fluoro: O=C(CF)CBr; OC(O)(CF)CBr; -0.409
bromo: O=C(CBr)CBr; OC(O)(CBr)CBr; -0.408
methoxy: COCC(=O)CBr; COCC(O)(O)CBr; -0.394
ethynyl: C#CCC(=O)CBr; C#CCC(O)(O)CBr; -0.389
methylthio: CSCC(=O)CBr; CSCC(O)(O)CBr; -0.383
hydroxy: O=C(CO)CBr; OCC(O)(O)CBr; -0.382
2-thienyl: O=C(CBr)Cc1cccs1; OC(O)(CBr)Cc1cccs1; -0.377
cyclopropyl: O=C(CBr)CC1CC1; OC(O)(CBr)CC1CC1; -0.376
nitrosooxy: O=NOCC(=O)CBr; O=NOCC(O)(O)CBr; -0.373
4-cyanophenyl: N#Cc1ccc(CC(=O)CBr)cc1; N#Cc1ccc(CC(O)(O)CBr)cc1; -0.370
phenyl: O=C(CBr)Cc1ccccc1; OC(O)(CBr)Cc1ccccc1; -0.369
trifluoromethyl: O=C(CBr)CC(F)(F)F; OC(O)(CBr)CC(F)(F)F; -0.358
hydroxymethyl: O=C(CBr)CCO; OCCC(O)(O)CBr; -0.353
H: CC(=O)CBr; CC(O)(O)CBr; -0.349
methyl: CCC(=O)CBr; CCC(O)(O)CBr; -0.324
ethyl: CCCC(=O)CBr; CCCC(O)(O)CBr; -0.314
benzyl: O=C(CBr)CCc1ccccc1; OC(O)(CBr)CCc1ccccc1; -0.279
isopropyl: CC(C)CC(=O)CBr; CC(C)CC(O)(O)CBr; -0.250
tert-butyl: CC(C)(C)CC(=O)CBr; CC(C)(C)CC(O)(O)CBr; -0.216